## Isomers of C6H7BO4 (computed, isolated molecules, 298.15 K, ±0.5 kcal/mol)

{"isomer": "CC(=O)c1ccc(B(O)O)o1", "delta_h_relative_to_the_lowest_isomer_listed_kcal_per_mol": 0.0}
{"isomer": "O=C(Cc1ccco1)B(O)O", "delta_h_relative_to_the_lowest_isomer_listed_kcal_per_mol": 14.7}
{"isomer": "C=C/C=C(/C=O)C(=O)B(O)O", "delta_h_relative_to_the_lowest_isomer_listed_kcal_per_mol": 28.2}
{"isomer": "C#C/C(O)=C/C(=O)CB(O)O", "delta_h_relative_to_the_lowest_isomer_listed_kcal_per_mol": 31.5}
{"isomer": "CC#CC(=O)CC(=O)B(O)O", "delta_h_relative_to_the_lowest_isomer_listed_kcal_per_mol": 40.4}